Bond strengths of CPC(F)(F)F, computed (gas phase, 298.15 K, ±0.018 eV):

bond  radicals formed       bond dissociation enthalpy (eV)
C-P   C[PH] + F[C](F)F      3.243
C-P   [CH3] + FC(F)(F)[PH]  3.284
P-H   C[P]C(F)(F)F + [H]    3.536
C-H   [CH2]PC(F)(F)F + [H]  4.326
C-F   CP[C](F)F + [F]       5.268